# Reaction thermochemistry, calculated (gas phase, 298.15 K, ±2 kJ/mol)

reaction: heat of reaction (kJ/mol)
CC(C)C1CCCC1N → NC1CCCC1C1CC1 + [H][H]: 154.1
C=O + CC1CCCC1N → NC1CCCC1C=O + C: -45.9
NC1C(Cl)CCC1Cc1ccccc1 + Cl → NC1CCCC1Cc1ccccc1 + ClCl: 135.9